Tautomeric equilibria (computed, gas phase, 298.15 K, ±0.03 eV):

tautomer A	tautomer B	ΔH (A to B) (eV)	ΔG (A to B) (eV)	B at equilibrium (%)
CN(C)c1cnc(CO)[nH]1	CN(C)c1c[nH]c(CO)n1	-0.115	-0.113	99
OC(=NCNC1CNCNC1)C1NCCCCCN1	O=C(NCNC1CNCNC1)C1NCCCCCN1	-0.646	-0.666	>99
OC(NCNC1CNCNC1)=C1NCCCCCN1	O=C(NCNC1CNCNC1)C1NCCCCCN1	-1.006	-1.024	>99
C=C(O)C=C(O)N(C)Cc1ccc(C)cc1	CC(=O)CC(=O)N(C)Cc1ccc(C)cc1	-1.209	-1.258	>99
CC(=O)C=C(O)N(C)Cc1ccc(C)cc1	CC(=O)CC(=O)N(C)Cc1ccc(C)cc1	-0.083	-0.112	99
C=C(O)CC(=O)N(C)Cc1ccc(C)cc1	CC(=O)CC(=O)N(C)Cc1ccc(C)cc1	-0.451	-0.481	>99
CC(O)=CC(=O)N(C)Cc1ccc(C)cc1	CC(=O)CC(=O)N(C)Cc1ccc(C)cc1	0.069	0.029	24
C=CCC(=O)Cc1ccc(OC)cc1	CC=CC(=O)Cc1ccc(OC)cc1	-0.174	-0.164	>99
C=CCC(O)=Cc1ccc(OC)cc1	CC=CC(=O)Cc1ccc(OC)cc1	-0.492	-0.499	>99
C=CC=C(O)Cc1ccc(OC)cc1	CC=CC(=O)Cc1ccc(OC)cc1	-0.400	-0.415	>99
CC=CC(O)=Cc1ccc(OC)cc1	CC=CC(=O)Cc1ccc(OC)cc1	-0.244	-0.257	>99
Cc1ccoc1C(=S)NO	Cc1ccoc1C(S)=NO	0.098	0.087	3
Cc1ccoc1C(S)N=O	Cc1ccoc1C(S)=NO	-0.927	-0.896	>99
C=C(O)Oc1cccc(S(=O)(=O)NCCN)c1	CC(=O)Oc1cccc(S(=O)(=O)NCCN)c1	-1.211	-1.214	>99
N=C(O)CC(N)CC1CC1	NC(=O)CC(N)CC1CC1	-0.511	-0.518	>99
NC(O)=CC(N)CC1CC1	NC(=O)CC(N)CC1CC1	-0.887	-0.884	>99